**Length of the C-C bond by substituent, calculated (gas phase)**

{"substituent": "ethyl", "molecule": "CCCC=N", "length_of_the_c_c_bond_angstrom": 1.496}
{"substituent": "bromo", "molecule": "N=CCBr", "length_of_the_c_c_bond_angstrom": 1.490}
{"substituent": "dimethylphosphino", "molecule": "CP(C)CC=N", "length_of_the_c_c_bond_angstrom": 1.490}
{"substituent": "benzyl", "molecule": "N=CCCc1ccccc1", "length_of_the_c_c_bond_angstrom": 1.497}
{"substituent": "cyanomethyl", "molecule": "N#CCCC=N", "length_of_the_c_c_bond_angstrom": 1.497}
{"substituent": "methyl", "molecule": "CCC=N", "length_of_the_c_c_bond_angstrom": 1.504}
{"substituent": "cyano", "molecule": "N#CCC=N", "length_of_the_c_c_bond_angstrom": 1.516}
{"substituent": "phenoxy", "molecule": "N=CCOc1ccccc1", "length_of_the_c_c_bond_angstrom": 1.502}
{"substituent": "tert-butyl", "molecule": "CC(C)(C)CC=N", "length_of_the_c_c_bond_angstrom": 1.494}
{"substituent": "trimethylsilyl", "molecule": "C[Si](C)(C)CC=N", "length_of_the_c_c_bond_angstrom": 1.486}
{"substituent": "chloromethyl", "molecule": "N=CCCCl", "length_of_the_c_c_bond_angstrom": 1.497}
{"substituent": "methylthio", "molecule": "CSCC=N", "length_of_the_c_c_bond_angstrom": 1.492}
{"substituent": "4-methoxyphenyl", "molecule": "COc1ccc(CC=N)cc1", "length_of_the_c_c_bond_angstrom": 1.513}
{"substituent": "amino", "molecule": "N=CCN", "length_of_the_c_c_bond_angstrom": 1.504}
{"substituent": "nitro", "molecule": "N=CC[N+](=O)[O-]", "length_of_the_c_c_bond_angstrom": 1.500}
{"substituent": "mercapto", "molecule": "N=CCS", "length_of_the_c_c_bond_angstrom": 1.492}
{"substituent": "acetoxy", "molecule": "CC(=O)OCC=N", "length_of_the_c_c_bond_angstrom": 1.500}
{"substituent": "carbamoyl", "molecule": "N=CCC(N)=O", "length_of_the_c_c_bond_angstrom": 1.498}
{"substituent": "dimethylamino", "molecule": "CN(C)CC=N", "length_of_the_c_c_bond_angstrom": 1.510}
{"substituent": "4-fluorophenyl", "molecule": "N=CCc1ccc(F)cc1", "length_of_the_c_c_bond_angstrom": 1.499}